**Geometry and vibrations (calculated, gas phase, Å, at the energy minimum)**

COC(=O)[C@@H](O)CC(=O)Cc1ccc(OC)cc1, C13H16O5:

Frequencies (harmonic, cm-1): 11, 22, 26, 55, 69, 91, 109, 130, 151, 155, 173, 202, 224, 255, 292, 325, 338, 364, 376, 416, 424, 427, 461, 476, 508, 525, 577, 614, 645, 687, 726, 756, 778, 825, 837, 844, 852, 887, 932, 949, 964, 980, 1010, 1032, 1053, 1082, 1111, 1133, 1155, 1183, 1186, 1197, 1212, 1218, 1222, 1228, 1242, 1267, 1287, 1296, 1311, 1337, 1353, 1359, 1399, 1449, 1454, 1460, 1473, 1480, 1489, 1497, 1507, 1508, 1517, 1554, 1629, 1665, 1769, 1795, 3008, 3022, 3049, 3059, 3068, 3090, 3107, 3115, 3154, 3160, 3172, 3173, 3183, 3206, 3220, 3732
Zero-point energy: 724 kJ/mol
Entropy at 298.15 K (vibrations below 60 cm^-1 counted as 60): 577.0 J/(mol K)
Rotational constants (GHz): 0.855, 0.180, 0.170

34
C13H16O5
H 2.025 -0.307 2.164
H -0.844 -3.635 0.103
C -1.411 3.242 1.416
C 0.553 -4.256 -3.518
H -4.117 1.619 1.963
H 0.381 -3.377 -4.141
C -0.078 -2.936 -0.201
H -0.084 -1.836 1.628
C 0.355 -1.930 0.642
H -2.944 2.134 3.210
H 0.441 4.485 1.459
H 1.920 -2.268 -2.867
H -3.868 3.354 2.311
C 0.683 1.106 1.339
H 0.934 1.795 -0.683
H 2.668 -0.494 -1.354
C 0.154 1.757 0.077
C -0.355 3.165 0.330
H -0.837 3.524 -0.587
O -1.378 4.064 2.297
O -2.395 2.365 1.228
O 0.219 1.378 2.425
O -0.007 -4.088 -2.230
C 0.480 -3.069 -1.476
C -3.398 2.376 2.252
H 2.657 0.582 0.767
H 0.052 -5.112 -3.954
H -0.647 1.127 -0.314
C 1.352 -1.032 0.244
C 1.779 0.075 1.174
C 1.471 -2.185 -1.890
C 1.894 -1.175 -1.024
O 0.719 4.005 0.667
H 1.625 -4.453 -3.458

CS[C@@H]1CCC(=O)[C@H](C=O)C1, C8H12O2S:

Frequencies (harmonic, cm-1): 47, 68, 78, 114, 136, 157, 193, 239, 287, 300, 337, 371, 432, 445, 555, 633, 692, 742, 756, 796, 854, 879, 910, 944, 975, 987, 999, 1040, 1074, 1106, 1126, 1146, 1175, 1211, 1257, 1277, 1289, 1320, 1336, 1358, 1368, 1382, 1384, 1420, 1476, 1477, 1491, 1494, 1507, 1770, 1778, 2982, 2994, 3008, 3029, 3041, 3045, 3056, 3099, 3116, 3122, 3134, 3147
Zero-point energy: 496 kJ/mol
Entropy at 298.15 K (vibrations below 60 cm^-1 counted as 60): 452.0 J/(mol K)
Rotational constants (GHz): 1.441, 0.639, 0.470

23
C8H12O2S
C 1.213 0.291 0.917
O 1.089 -1.054 2.897
C -1.374 1.449 -2.718
C 0.241 -2.064 0.897
H 2.638 1.022 2.457
C -0.019 0.781 0.152
H -1.359 -2.329 -0.530
H 0.993 -2.439 0.195
H 1.991 0.003 0.195
H -0.783 1.101 0.863
S -2.073 0.197 -1.628
H -2.172 1.753 -3.391
H -1.758 -1.256 0.804
C -0.588 -0.323 -0.731
O 1.441 2.500 1.809
H 0.158 -0.619 -1.477
H -1.031 2.320 -2.166
H -0.036 -2.874 1.567
C 1.815 1.353 1.807
C -0.963 -1.540 0.109
C 0.881 -0.965 1.708
H 0.254 1.659 -0.431
H -0.558 1.032 -3.306

N#CCC(=O)OCC(F)(F)F, C5H4F3NO2:

Frequencies (harmonic, cm-1): 23, 43, 61, 84, 152, 179, 252, 289, 341, 363, 410, 483, 540, 578, 579, 645, 746, 864, 953, 958, 982, 983, 1082, 1206, 1216, 1223, 1238, 1313, 1322, 1387, 1453, 1461, 1500, 1832, 2316, 3078, 3094, 3123, 3156
Zero-point energy: 248 kJ/mol
Entropy at 298.15 K (vibrations below 60 cm^-1 counted as 60): 436.1 J/(mol K)
Rotational constants (GHz): 3.479, 0.435, 0.417

15
C5H4F3NO2
H 0.861 -1.819 -0.311
C -1.400 1.458 -0.779
N -3.837 1.506 -1.719
H -1.327 2.120 0.082
F 2.791 -2.002 1.390
O -1.591 -0.935 -0.439
F 3.007 -0.348 0.021
C 0.837 -1.114 0.516
H -0.710 1.838 -1.532
F 2.273 -0.003 2.015
H 0.253 -1.531 1.333
C 2.244 -0.852 0.990
O 0.309 0.140 0.101
C -0.951 0.073 -0.368
C -2.761 1.468 -1.301

ONC1(/C=N/c2cnc3[nH]ccc3n2)CCCCCC1, C14H19N5O:

Frequencies (harmonic, cm-1): 17, 39, 44, 82, 97, 135, 153, 192, 212, 221, 232, 236, 278, 306, 328, 345, 368, 413, 430, 444, 450, 456, 479, 482, 521, 531, 586, 612, 613, 653, 688, 739, 747, 776, 798, 816, 819, 840, 860, 875, 883, 899, 904, 927, 948, 966, 980, 994, 1001, 1014, 1027, 1073, 1079, 1085, 1109, 1110, 1118, 1140, 1188, 1196, 1231, 1249, 1258, 1263, 1279, 1289, 1294, 1317, 1330, 1352, 1366, 1369, 1384, 1387, 1392, 1399, 1402, 1412, 1423, 1463, 1483, 1488, 1490, 1492, 1502, 1505, 1506, 1532, 1542, 1602, 1633, 1693, 3014, 3016, 3021, 3026, 3033, 3035, 3062, 3064, 3069, 3072, 3075, 3083, 3098, 3202, 3259, 3276, 3487, 3683, 3757
Zero-point energy: 863 kJ/mol
Entropy at 298.15 K (vibrations below 60 cm^-1 counted as 60): 554.7 J/(mol K)
Rotational constants (GHz): 0.750, 0.155, 0.139

39
C14H19N5O
C 1.113 -2.053 0.861
C 2.293 -3.464 -0.910
H -2.732 -0.992 1.210
N -1.241 -2.113 1.307
H 0.480 0.449 -0.150
C -0.513 3.942 0.125
C -0.562 -1.983 -1.102
C -0.313 6.151 -0.153
C 0.610 -1.899 -2.084
H 1.252 -1.043 -1.857
C 1.543 -3.455 0.421
H 0.760 -4.018 -2.307
H 0.684 -4.131 0.371
H -2.220 2.087 2.883
H 0.551 4.817 -1.653
H 1.072 -1.991 1.950
O -2.569 -1.859 0.821
H 0.207 -1.714 -3.081
H -0.097 7.152 -0.483
H -0.939 -3.009 -1.089
N -1.762 3.990 2.210
H -1.189 -3.126 1.263
H -1.392 -1.371 -1.450
H 1.878 -1.343 0.539
H -1.369 6.648 1.633
C -1.144 4.597 1.209
C -0.259 -1.577 0.358
N -1.009 5.943 1.018
H 2.202 -3.864 1.188
H 2.100 -3.140 -3.013
H 2.777 -4.434 -1.041
N -0.489 2.607 0.047
N -1.155 0.571 1.097
C -1.097 1.983 1.051
C 0.009 4.955 -0.735
H 3.097 -2.724 -0.849
C -0.283 -0.076 0.430
C -1.734 2.663 2.109
C 1.442 -3.179 -2.141